## Bond lengths and angles, calculated (isolated molecules, atoms numbered as in the SMILES, hydrogens last)

### C=CC/C=C(\C)Br

bond,length (Å)
C1=C2,1.332
C2-C3,1.505
C3-C4,1.498
C4=C5,1.331
C5-C6,1.491
C5-Br7,1.906

angle,value (degrees)
C1-C2-C3,125.3
C2-C3-C4,113.8
C3-C4-C5,125.1
C4-C5-C6,128.8
C4-C5-Br7,118.2
C6-C5-Br7,113.0

### CCc1cccc2c(C)cc(Cl)c(F)c12

bond,length (Å)
C1-C2,1.529
C2-C3,1.510
C3:C4,1.378
C4:C5,1.405
C5:C6,1.369
C6:C7,1.415
C7:C8,1.429
C8-C9,1.502
C8:C10,1.369
C10:C11,1.407
C11-Cl12,1.722
C11:C13,1.367
C13-F14,1.338
C13:C15,1.420
C15:C3,1.433
C15:C7,1.429

angle,value (degrees)
C1-C2-C3,112.4
C2-C3-C4,117.5
C2-C3-C15,124.2
C4-C3-C15,118.2
C3-C4-C5,122.4
C4-C5-C6,119.9
C5-C6-C7,120.7
C6-C7-C8,120.1
C6-C7-C15,119.0
C8-C7-C15,120.9
C7-C8-C9,120.8
C7-C8-C10,119.4
C9-C8-C10,119.8
C8-C10-C11,120.7

### CS(=O)(=O)[C@@H](Cl)CC[N+](=O)[O-]

bond,length (Å)
C1-S2,1.762
S2=O3,1.431
S2=O4,1.437
S2-C5,1.804
C5-Cl6,1.774
C5-C7,1.525
C7-C8,1.515
C8-N9,1.501
N9=O10,1.216
N9-O11,1.224

angle,value (degrees)
C1-S2-O3,109.2
C1-S2-O4,108.1
C1-S2-C5,104.9
O3-S2-O4,120.0
O3-S2-C5,108.4
O4-S2-C5,105.2
S2-C5-Cl6,109.6
S2-C5-C7,110.5
Cl6-C5-C7,109.3
C5-C7-C8,116.1
C7-C8-N9,113.2
C8-N9-O10,116.1
C8-N9-O11,118.6
O10-N9-O11,125.3

### CC(=O)N[C@@H]1C[C@@H](C(=O)O)OC1=O

bond,length (Å)
C1-C2,1.506
C2=O3,1.218
C2-N4,1.363
N4-C5,1.436
C5-C6,1.522
C6-C7,1.535
C7-C8,1.516
C8=O9,1.199
C8-O10,1.343
C7-O11,1.428
O11-C12,1.353
C12=O13,1.194
C12-C5,1.518

angle,value (degrees)
C1-C2-O3,122.8
C1-C2-N4,115.9
O3-C2-N4,121.3
C2-N4-C5,119.5
N4-C5-C6,116.7
N4-C5-C12,109.2
C6-C5-C12,102.2
C5-C6-C7,100.7
C6-C7-C8,110.4
C6-C7-O11,105.6
C8-C7-O11,109.4
C7-C8-O9,125.1
C7-C8-O10,110.5
O9-C8-O10,124.4

### CC(=O)N[C@@H]1C[C@H](C(=O)O)OC1=O

bond,length (Å)
C1-C2,1.500
C2=O3,1.226
C2-N4,1.355
N4-C5,1.444
C5-C6,1.527
C6-C7,1.543
C7-C8,1.522
C8=O9,1.200
C8-O10,1.330
C7-O11,1.435
O11-C12,1.346
C12=O13,1.193
C12-C5,1.533

angle,value (degrees)
C1-C2-O3,122.1
C1-C2-N4,117.1
O3-C2-N4,120.8
C2-N4-C5,119.4
N4-C5-C6,115.2
N4-C5-C12,110.2
C6-C5-C12,104.7
C5-C6-C7,104.2
C6-C7-C8,112.1
C6-C7-O11,107.3
C8-C7-O11,109.9
C7-C8-O9,121.0
C7-C8-O10,116.5
O9-C8-O10,122.5

### CC(=O)O[C@@H](F)Cc1ccc(F)cc1

bond,length (Å)
C1-C2,1.496
C2=O3,1.198
C2-O4,1.367
O4-C5,1.403
C5-F6,1.373
C5-C7,1.511
C7-C8,1.504
C8:C9,1.394
C9:C10,1.390
C10:C11,1.382
C11-F12,1.343
C11:C13,1.383
C13:C14,1.390
C14:C8,1.395

angle,value (degrees)
C1-C2-O3,126.4
C1-C2-O4,110.1
O3-C2-O4,123.5
C2-O4-C5,116.2
O4-C5-F6,107.9
O4-C5-C7,108.4
F6-C5-C7,109.3
C5-C7-C8,111.7
C7-C8-C9,120.5
C7-C8-C14,120.8
C9-C8-C14,118.7
C8-C9-C10,121.2
C9-C10-C11,118.3
C10-C11-F12,118.9